Calculated bond lengths and angles (isolated molecules, atoms numbered as in the SMILES, hydrogens last):

**CP(C)C[C@@H](CC=O)c1ccccc1**

bond: length (Å)
C1-P2: 1.837
P2-C3: 1.838
P2-C4: 1.853
C4-C5: 1.541
C5-C6: 1.523
C6-C7: 1.503
C7=O8: 1.208
C5-C9: 1.512
C9:C10: 1.397
C10:C11: 1.389
C11:C12: 1.392
C12:C13: 1.389
C13:C14: 1.393
C14:C9: 1.394

angle: value (degrees)
C1-P2-C3: 98.5
C1-P2-C4: 97.6
C3-P2-C4: 101.1
P2-C4-C5: 115.1
C4-C5-C6: 111.3
C4-C5-C9: 110.4
C6-C5-C9: 113.1
C5-C6-C7: 114.1
C6-C7-O8: 125.0
C5-C9-C10: 118.9
C5-C9-C14: 122.6
C10-C9-C14: 118.4
C9-C10-C11: 121.1
C10-C11-C12: 120.0

**CC(=O)Oc1ccc(N(C)C)[nH]1**

bond: length (Å)
C1-C2: 1.497
C2=O3: 1.205
C2-O4: 1.349
O4-C5: 1.376
C5:C6: 1.361
C6:C7: 1.432
C7:C8: 1.373
C8-N9: 1.400
N9-C10: 1.459
N9-C11: 1.450
C8:N12: 1.376
N12:C5: 1.370

angle: value (degrees)
C1-C2-O3: 125.3
C1-C2-O4: 110.2
O3-C2-O4: 124.5
C2-O4-C5: 121.6
O4-C5-C6: 125.7
O4-C5-N12: 124.2
C6-C5-N12: 109.9
C5-C6-C7: 106.2
C6-C7-C8: 107.5
C7-C8-N9: 132.2
C7-C8-N12: 108.3
N9-C8-N12: 119.4
C8-N9-C10: 113.6
C8-N9-C11: 112.4

**O=[N+]([O-])c1ccc(COC(=S)C[C@@H]2CO2)cc1**

bond: length (Å)
O1=N2: 1.222
N2-O3: 1.222
N2-C4: 1.468
C4:C5: 1.386
C5:C6: 1.388
C6:C7: 1.394
C7-C8: 1.505
C8-O9: 1.432
O9-C10: 1.334
C10=S11: 1.628
C10-C12: 1.504
C12-C13: 1.508
C13-C14: 1.460
C14-O15: 1.432
C7:C16: 1.393
C16:C17: 1.387
C17:C4: 1.386
O15-C13: 1.429

angle: value (degrees)
O1-N2-O3: 124.7
O1-N2-C4: 117.6
O3-N2-C4: 117.6
N2-C4-C5: 118.9
N2-C4-C17: 118.8
C5-C4-C17: 122.4
C4-C5-C6: 118.6
C5-C6-C7: 120.2
C6-C7-C8: 120.6
C6-C7-C16: 119.9
C8-C7-C16: 119.5
C7-C8-O9: 111.7
C8-O9-C10: 118.2
O9-C10-S11: 126.1